Geometry, computed (gas phase, Å, at the energy minimum)

20
C8H10O2
C -0.7113 -0.8852 -0.7530
H -0.8853 -0.1073 -1.4974
C 1.7914 -0.7463 -0.6063
H -0.4680 -1.0340 1.3692
H -1.5321 -1.5997 -0.8352
O -1.0410 2.2523 -0.5491
C 1.6965 0.3235 0.1862
C -0.7038 -0.2555 0.6345
O -2.2073 0.9142 2.0824
H 0.5237 1.0836 1.7991
H 2.5867 0.8844 0.4418
C 0.6175 -1.5812 -1.0262
H -2.9018 0.0771 0.3909
C -2.0488 0.2987 1.0563
H 0.7635 2.8876 0.0625
H 2.7699 -1.0492 -0.9585
C 0.0023 2.0884 0.0348
H 0.6578 -2.5370 -0.4943
H 0.7061 -1.8241 -2.0862
C 0.3839 0.8097 0.7486
SMILES: O=C[C@@H]1C=CCC[C@@H]1C=O

20
C8H10O2
C -0.3592 -0.6211 -1.3336
H 1.2964 -0.8069 1.0613
H -1.9984 -2.3142 0.2885
H -1.0427 1.3377 -1.9295
H 1.3541 2.4000 -1.4392
C 0.8757 1.5258 -1.0159
C 0.5490 -0.0140 0.9288
O -0.9465 0.3135 2.7885
H 0.2762 0.7220 -2.8958
C -1.0220 -1.9449 0.6511
C -0.6431 -0.5682 0.1712
H 0.9924 0.8128 2.9399
H -1.1942 -1.0865 -1.8597
C -0.1034 0.7796 -1.8746
H 1.9233 1.7215 0.7858
H -1.5110 0.0774 0.3372
O -0.3214 -2.6453 1.3402
H 0.5215 -1.2451 -1.5037
C 1.1874 1.1551 0.2268
C 0.1660 0.4008 2.3328
SMILES: O=C[C@@H]1C=CCC[C@H]1C=O

20
C6H10O2SSi
O 0.2482 -0.8757 -2.0482
C -1.1455 -0.8395 2.9056
H -1.1345 -1.2776 3.8894
Si -1.2467 -0.6729 -1.3899
C -1.2264 -0.4819 0.4468
H -1.0303 1.2824 3.2991
C -1.0937 0.4874 2.5725
H -1.8662 0.5378 -1.9650
H 0.6174 0.8680 -3.0728
C -1.1385 0.6875 1.1702
H 1.6277 -0.4919 0.1612
S -1.2526 -1.8260 1.5184
C 1.0772 0.2280 -2.3197
O 1.2761 1.0375 -1.2053
H -1.0945 1.6585 0.6987
H 2.1852 1.1344 0.5968
H -1.9889 -1.8942 -1.7339
H 3.0745 0.1926 -0.6237
H 2.0244 -0.1763 -2.6841
C 2.0869 0.4219 -0.2160
SMILES: COCO[SiH2]c1cccs1

39
C12H18F2N4O2S
H -0.8345 2.0387 -1.3012
H -2.9128 -1.1832 0.6146
H 1.1951 3.1295 -0.1459
H -1.0240 1.5526 2.3133
H -3.0576 0.4480 1.2574
N 1.5769 -2.3515 -0.9120
H 0.4443 0.6454 2.5814
F 2.6195 0.4585 -1.8192
C -2.3679 -0.2533 0.7793
N 2.1847 -3.4603 -1.1943
C -1.9174 0.3327 -0.5515
H 3.9718 -4.2392 -0.6077
C 1.9476 -0.3549 0.5633
H -3.0476 -1.4622 -2.5219
C 0.8124 2.7406 0.8066
H 4.3344 -2.1463 0.8569
C 2.3452 -1.6353 -0.0422
C 0.1326 1.3921 0.5601
C -1.1018 1.6063 -0.3358
C 3.4874 -2.3479 0.2291
S -3.2961 0.7651 -1.6461
H 1.1097 1.7409 -1.7562
O 2.3693 -0.0591 1.6706
H -4.6454 -0.7627 -2.8323
N 3.3466 -3.4584 -0.5111
F 0.5888 -0.0620 -2.3657
C -1.1643 -0.4937 1.6841
O 1.8354 2.7089 1.7712
C 1.3200 0.7013 -1.5245
H -1.7295 2.3474 0.1660
H -1.4939 -0.8625 2.6560
H 2.1976 1.8130 1.8106
H -0.5301 -1.2722 1.2513
H -4.2745 -1.4107 -1.2298
H 0.0540 3.4433 1.1572
H -1.3088 -0.4011 -1.0815
C -3.8624 -0.8860 -2.0881
N 1.0646 0.4473 -0.1423
C -0.3696 0.7911 1.8801
SMILES: CS[C@@H]1CCC[C@@](CO)(N(C(=O)c2c[nH]nn2)C(F)F)C1

39
C12H18F2N4O2S
H 2.2440 -2.4545 -2.2597
H 0.3157 -0.8838 -2.5265
F 1.6429 2.4461 1.7112
H 1.8272 -2.6609 -0.5625
C 1.8136 -1.9505 -1.3936
C 0.5675 0.4431 -0.0889
H -4.4619 2.0523 4.4406
C 0.5069 1.5325 -1.1945
O -2.0630 1.3524 0.2099
H -4.0630 2.2784 1.8988
F 1.5369 0.5977 2.8432
H 2.0878 -0.6076 1.0173
O -0.5831 1.4409 -2.0782
H -1.3738 1.4890 -1.5272
S -0.7068 -2.9632 -2.0093
H -0.7202 -4.2326 -3.9956
H 1.3949 1.4497 -1.8161
C 2.6329 -0.7170 -1.0411
H 3.6520 -1.0045 -0.7793
H -0.1733 -1.4973 0.4143
C -2.0741 1.4542 2.5149
H -1.2576 -0.5998 -0.6480
C -3.3627 1.9196 2.6285
H 0.9469 -3.8583 -3.5407
N -3.6224 1.8171 3.9406
H -0.0757 -2.6129 -4.3041
C 0.3724 -1.5487 -1.6612
C 2.0371 0.0409 0.1444
N -2.5753 1.3143 4.6208
C -0.0606 -3.4561 -3.6159
H 0.1740 2.0189 2.9777
C -0.2152 -0.8293 -0.4515
H 0.5466 2.5090 -0.7036
H 2.7123 -0.0714 -1.9176
N -0.0330 0.9780 1.1940
H 2.6439 0.9191 0.3553
N -1.6360 1.0909 3.7562
C 0.7773 1.5281 2.2287
C -1.3751 1.2765 1.2193
SMILES: CS[C@@H]1CCC[C@](CO)(N(C(=O)c2c[nH]nn2)C(F)F)C1

32
C15H10F4N2O
C 2.5838 -0.1900 -2.6492
H -0.6227 -0.3127 3.1746
C -3.2204 0.3106 -0.5736
C -0.8594 0.1027 -1.0222
C 1.4914 -0.0619 -1.6260
F 1.8291 0.9439 3.8409
H 3.3291 -2.0992 -1.9394
C -2.9891 0.2177 0.8375
C 2.9820 -1.6489 -2.8689
N -2.6164 -0.0846 3.5138
C 0.1664 0.0461 -1.9842
C -1.5722 -0.1167 2.7059
H 2.1309 -2.2292 -3.2224
F 2.8058 1.5115 2.0106
C 1.8011 -0.0873 -0.2576
C -3.8137 0.1297 2.9393
C 0.8089 -0.0142 0.6895
C -1.6679 0.0626 1.3066
H -2.4278 0.2956 -2.5234
C 1.6491 1.1244 2.5464
H 2.2487 0.2473 -3.5899
F 0.7816 2.1182 2.3675
O 1.2024 -0.0437 2.0337
H 2.8285 -0.1521 0.0716
N -4.0602 0.2648 1.6545
H 3.4534 0.3817 -2.3216
F -4.4762 0.4557 -0.9842
C -0.5633 0.0464 0.3628
H -4.6619 0.1814 3.6083
H -0.1077 0.0897 -3.0311
C -2.2143 0.2385 -1.4657
H 3.7809 -1.7277 -3.6042
SMILES: CCc1cc(OC(F)(F)F)c2c(c1)cc(F)c1ncncc12